Calculated conformers (gas phase, atoms numbered as in the SMILES, hydrogens last, from a machine-learned potential, ±0.1 kcal/mol)

CCO[C@H](NC[C@H]1CCCCS1)[Si](C)(C)[C@@H]1CCCOC1

conformer	shape	energy above the lowest (kcal/mol)
1	C1-C2-O3-C4 175°; C2-O3-C4-N5 -83°; O3-C4-N5-C6 -69°; C4-N5-C6-C7 63°; N5-C6-C7-C8 60°; C6 on C7 equatorial; Si13 on C16 equatorial	0.00
2	C1-C2-O3-C4 67°; C2-O3-C4-N5 -96°; O3-C4-N5-C6 -59°; C4-N5-C6-C7 -172°; N5-C6-C7-C8 -65°; C6 on C7 equatorial; Si13 on C16 equatorial	2.77
3	C1-C2-O3-C4 179°; C2-O3-C4-N5 -123°; O3-C4-N5-C6 73°; C4-N5-C6-C7 177°; N5-C6-C7-C8 173°; C6 on C7 equatorial; Si13 on C16 equatorial	2.84
4	C1-C2-O3-C4 -169°; C2-O3-C4-N5 65°; O3-C4-N5-C6 67°; C4-N5-C6-C7 59°; N5-C6-C7-C8 56°; C6 on C7 equatorial; Si13 on C16 equatorial	3.95
5	C1-C2-O3-C4 -180°; C2-O3-C4-N5 -72°; O3-C4-N5-C6 -61°; C4-N5-C6-C7 75°; N5-C6-C7-C8 70°	4.79

CCO[C@H](NC[C@@H]1CCCCS1)[Si](C)(C)[C@H]1CCCOC1

conformer	shape	energy above the lowest (kcal/mol)
1	C1-C2-O3-C4 -172°; C2-O3-C4-N5 -63°; O3-C4-N5-C6 -54°; C4-N5-C6-C7 -114°; N5-C6-C7-C8 -65°; C6 on C7 equatorial; Si13 on C16 equatorial	0.00
2	C1-C2-O3-C4 67°; C2-O3-C4-N5 -97°; O3-C4-N5-C6 -57°; C4-N5-C6-C7 -173°; N5-C6-C7-C8 -66°; C6 on C7 equatorial; Si13 on C16 equatorial	1.71
3	C1-C2-O3-C4 178°; C2-O3-C4-N5 -68°; O3-C4-N5-C6 165°; C4-N5-C6-C7 -168°; N5-C6-C7-C8 -62°; C6 on C7 equatorial; Si13 on C16 equatorial	3.74
4	C1-C2-O3-C4 -97°; C2-O3-C4-N5 -97°; O3-C4-N5-C6 69°; C4-N5-C6-C7 178°; N5-C6-C7-C8 -64°; C6 on C7 equatorial; Si13 on C16 equatorial	5.24

CCO[C@H](NN)[Si](C)(C)[C@@H]1C[C@H]2[C@H](Br)[C@H]2S1

conformer	shape	energy above the lowest (kcal/mol)
1	C1-C2-O3-C4 -179°; C2-O3-C4-N5 -86°; O3-C4-N5-N6 -65°; C4-N5-N6-H24 -166°; O3-C4-Si7-C8 165°	0.00
2	C1-C2-O3-C4 179°; C2-O3-C4-N5 -110°; O3-C4-N5-N6 63°; C4-N5-N6-H24 -82°; O3-C4-Si7-C8 67°	0.49
3	C1-C2-O3-C4 -178°; C2-O3-C4-N5 -134°; O3-C4-N5-N6 56°; C4-N5-N6-H24 84°; O3-C4-Si7-C8 -173°	0.66
4	C1-C2-O3-C4 176°; C2-O3-C4-N5 63°; O3-C4-N5-N6 49°; C4-N5-N6-H24 90°; O3-C4-Si7-C8 92°	0.88
5	C1-C2-O3-C4 -177°; C2-O3-C4-N5 66°; O3-C4-N5-N6 50°; C4-N5-N6-H24 90°; O3-C4-Si7-C8 -34°	1.57